Proton affinities (calculated, gas phase, 298.15 K, from a machine-learned potential, ±0.5 kcal/mol)

**CC#CC(Cc1ccc([N+](=O)[O-])cc1)=NC**

| ion formed | atom | proton affinity (kcal/mol) |
| --- | --- | --- |
| CC#CC(Cc1ccc([N+](=O)[O-])cc1)=[NH+]C | N | 228.6 |

**C[Si](C)(C)c1cnsc1**

| ion formed | atom | proton affinity (kcal/mol) |
| --- | --- | --- |
| C[Si](C)(C)c1c[nH+]sc1 | N | 216.5 |

**O=[N+]([O-])PCc1cccs1**

| ion formed | atom | proton affinity (kcal/mol) |
| --- | --- | --- |
| O=[N+]([O-])[PH2+]Cc1cccs1 | P | 185.9 |

**CC(=O)CC(O)C(=O)CC(C)(C)C**

| ion formed | atom | proton affinity (kcal/mol) |
| --- | --- | --- |
| CC(=O)CC(O)C(=[OH+])CC(C)(C)C | O | 211.5 |
| CC(=[OH+])CC(O)C(=O)CC(C)(C)C | O | 209.1 |

**C#CN(C(=O)Nc1ccccc1)c1ccoc1**

| ion formed | atom | proton affinity (kcal/mol) |
| --- | --- | --- |
| C#CN(C(=[OH+])Nc1ccccc1)c1ccoc1 | O | 212.3 |

**C=CCC#CCC(=O)O**

| ion formed | atom | proton affinity (kcal/mol) |
| --- | --- | --- |
| C=CCC#CCC(O)=[OH+] | O | 196.6 |
| C=CCC#CCC(=O)[OH2+] | O | 176.6 |

**CN(C)c1cnccc1CCNC(=O)c1nnsn1**

| ion formed | atom | proton affinity (kcal/mol) |
| --- | --- | --- |
| C[NH+](C)c1cnccc1CCNC(=O)c1nnsn1 | N | 236.0 |
| CN(C)c1c[nH+]ccc1CCNC(=O)c1nnsn1 | N | 233.8 |
| CN(C)c1cnccc1CCNC(=O)c1nsn[nH+]1 | N | 207.5 |
| CN(C)c1cnccc1CCNC(=O)c1nns[nH+]1 | N | 197.8 |
| CN(C)c1cnccc1CCNC(=O)c1n[nH+]sn1 | N | 189.4 |

**O=C(O)CC(F)(F)F**

| ion formed | atom | proton affinity (kcal/mol) |
| --- | --- | --- |
| OC(=[OH+])CC(F)(F)F | O | 181.7 |

**c1nnnc2c1OCNC2**

| ion formed | atom | proton affinity (kcal/mol) |
| --- | --- | --- |
| c1n[nH+]nc2c1OCNC2 | N | 222.5 |
| c1[nH+]nnc2c1OCNC2 | N | 215.5 |
| c1nn[nH+]c2c1OCNC2 | N | 212.6 |
| c1nnnc2c1OC[NH2+]C2 | N | 199.0 |

**Cc1ccnc(O)c1F**

| ion formed | atom | proton affinity (kcal/mol) |
| --- | --- | --- |
| Cc1cc[nH+]c(O)c1F | N | 218.7 |
| Cc1ccnc([OH2+])c1F | O | 174.6 |